# Conformers, calculated (gas phase, atoms numbered as in the SMILES, hydrogens last, machine-learned potential, ±0.4 kJ/mol)

## CC(C)[C@H]1C[C@@H](C)OC1=O

conformer,shape,relative energy (kJ/mol)
1,C1-C2-C4-C5 66°,0.0
2,C1-C2-C4-C5 171°,2.0

## CS(=O)(=O)c1cc(C2CC2)[nH]n1

conformer,shape,relative energy (kJ/mol)
1,C1-S2-C5-C6 122°; C6-C7-C8-C9 88°,0.0
2,C1-S2-C5-C6 178°; C6-C7-C8-C9 52°,2.4
3,C1-S2-C5-C6 -172°; C6-C7-C8-C9 146°,4.9

## C[Si](C)(C)CC1CCCCCC1

conformer,shape,relative energy (kJ/mol)
1,C1-Si2-C5-C6 -162°; Si2-C5-C6-C7 -59°,0.0
2,C1-Si2-C5-C6 38°; Si2-C5-C6-C7 62°,0.7
3,C1-Si2-C5-C6 69°; Si2-C5-C6-C7 -56°,5.9
4,C1-Si2-C5-C6 -173°; Si2-C5-C6-C7 -63°,6.4
5,C1-Si2-C5-C6 162°; Si2-C5-C6-C7 -169°,9.4